Calculated conformers of COCc1cccc([Si](C)(C)C)c1 (isolated molecules, atoms numbered as in the SMILES, hydrogens last, ±0.4 kJ/mol)

| conformer | shape | energy above the lowest (kJ/mol) |
| --- | --- | --- |
| 1 | C1-O2-C3-C4 69°; O2-C3-C4-C5 48°; C7-C8-Si9-C10 122° | 0.00 |
| 2 | C1-O2-C3-C4 -68°; O2-C3-C4-C5 133°; C7-C8-Si9-C10 122° | 0.02 |
| 3 | C1-O2-C3-C4 -67°; O2-C3-C4-C5 -50°; C7-C8-Si9-C10 63° | 0.20 |
| 4 | C1-O2-C3-C4 -179°; O2-C3-C4-C5 34°; C7-C8-Si9-C10 0° | 2.67 |
| 5 | C1-O2-C3-C4 177°; O2-C3-C4-C5 140°; C7-C8-Si9-C10 118° | 2.81 |